**Geometry and vibrations, computed (gas phase, Å, at the energy minimum)**

COc1n[nH]c(C(=O)N2OC[C@@H](C(=O)O/C=N\O)[C@H]2C)n1, C10H13N5O6:

34
COc1n[nH]c(C(=O)N2OC[C@@H](C(=O)O/C=N\O)[C@H]2C)n1
C 0.8366 0.0439 0.2019
C 1.1004 0.7126 1.5374
O 2.9236 0.1012 -0.7200
C 1.2385 0.8339 -2.1424
H 0.5217 0.2339 2.3260
O 2.3862 -2.3603 2.0726
N -1.1152 -3.1359 3.6673
N -1.0509 1.7599 -1.4473
C -3.3505 2.6998 -0.3971
H 3.5002 -1.7215 -0.0170
H 0.6176 -1.9970 -0.5024
H -3.2573 1.6969 0.0147
C 0.0114 -2.9333 3.1220
O -2.1682 -2.7003 2.8633
H -2.5991 3.3441 0.0546
O 1.9339 0.6314 -3.1172
C -0.1197 1.4026 -2.3266
H 0.9148 -3.2174 3.6345
H 2.1575 0.6661 1.7932
C -2.0414 2.2112 -2.2524
N -0.5534 1.6363 -3.5667
H 2.6535 -1.7535 -1.5952
O -3.2060 2.6776 -1.8159
H -4.3441 3.0920 -0.2146
H -0.2095 0.1348 -0.0666
C 2.6826 -1.3100 -0.6004
H 0.7979 1.7553 1.4761
C 1.4001 -2.1012 1.4467
N 1.6554 0.6757 -0.8370
C 1.3271 -1.4345 0.1023
O 0.1292 -2.3621 1.8850
H -2.9327 -2.9245 3.3983
H -0.0468 1.4796 -4.4216
N -1.7933 2.1628 -3.5557

Vibrational wavenumbers, cm⁻¹: 17, 19, 32, 50, 60, 69, 90, 92, 110, 130, 153, 172, 196, 205, 241, 253, 271, 310, 323, 342, 360, 371, 398, 421, 454, 496, 549, 572, 607, 626, 670, 691, 708, 736, 742, 754, 763, 788, 803, 861, 880, 915, 939, 955, 987, 1012, 1025, 1047, 1059, 1084, 1095, 1113, 1135, 1150, 1170, 1186, 1188, 1198, 1213, 1236, 1250, 1272, 1312, 1325, 1345, 1374, 1391, 1401, 1406, 1414, 1427, 1453, 1499, 1500, 1503, 1510, 1512, 1514, 1570, 1589, 1729, 1734, 1826, 3052, 3053, 3067, 3095, 3130, 3133, 3141, 3157, 3164, 3176, 3261, 3654, 3841
Zero-point energy: 6.997 eV
Entropy at 298.15 K (vibrations below 60 cm^-1 counted as 60): 617.6 J/(mol K)
Rotational constants (GHz): 0.414, 0.194, 0.143

Cc1nccc(NS(=O)(=O)c2nnco2)c1Br, C8H7BrN4O3S:

24
Cc1nccc(NS(=O)(=O)c2nnco2)c1Br
N -3.1053 -1.5178 0.4733
C 0.7113 0.5656 -0.5245
H 3.6049 -1.3467 2.3947
H 3.9796 -1.7175 0.6986
H 0.1884 -0.3028 -2.3056
C 1.5483 -0.4930 -0.1751
C -4.0556 -0.6783 0.2587
H 2.6298 -2.5194 1.4831
O -3.7115 0.3370 -0.5702
H 1.3445 2.4196 2.2097
H -5.0556 -0.6913 0.6508
S -1.5094 1.0579 -1.9512
O -1.8809 0.7048 -3.2724
C -2.4307 0.0222 -0.8478
C 3.1786 -1.5800 1.4246
C 1.3843 1.5946 1.5113
C 2.2754 -0.4585 1.0177
N -2.0123 -1.0483 -0.2694
N 2.1828 0.5817 1.8516
N 0.0066 0.5219 -1.7439
Br 1.7024 -1.9826 -1.3248
C 0.6384 1.6486 0.3465
O -1.6393 2.3779 -1.4518
H 0.0254 2.5044 0.1158

Vibrational wavenumbers, cm⁻¹: 18, 28, 43, 80, 114, 134, 150, 161, 194, 230, 237, 261, 299, 342, 346, 377, 406, 454, 506, 548, 562, 575, 602, 649, 652, 691, 720, 751, 815, 855, 869, 893, 960, 972, 985, 989, 994, 1037, 1063, 1067, 1121, 1151, 1204, 1239, 1250, 1292, 1319, 1323, 1374, 1411, 1450, 1475, 1486, 1492, 1509, 1539, 1556, 1608, 1630, 3047, 3112, 3164, 3185, 3242, 3303, 3514
Zero-point energy: 4.378 eV
Entropy at 298.15 K (vibrations below 60 cm^-1 counted as 60): 525.5 J/(mol K)
Rotational constants (GHz): 0.517, 0.247, 0.232

N[C@@H]1CNCCCO1, C5H12N2O:

20
N[C@@H]1CNCCCO1
H -0.8180 -2.0950 -0.7400
C -0.5868 -0.0132 -1.1410
H 2.2881 0.7503 1.5499
C 1.2289 0.6047 1.3187
H 0.9987 2.4634 0.2598
C 0.9032 1.3964 0.0643
H -2.4358 0.3974 -1.8308
H 1.3120 -1.3828 2.1128
C -1.0502 -1.1581 -0.2303
H -1.2394 0.8663 -2.8373
H -1.0158 -0.5355 1.6908
N -1.5320 0.1364 -2.2026
H 1.4320 -1.3377 0.3680
H -2.1370 -1.1091 -0.1429
H 0.3807 -0.2613 -1.5902
O -0.4184 1.2026 -0.4125
H 1.6128 1.1377 -0.7316
C 0.9193 -0.8885 1.2227
H 0.6617 1.0141 2.1588
N -0.5041 -1.1879 1.1136

Vibrational wavenumbers, cm⁻¹: 108, 176, 279, 289, 335, 353, 384, 410, 496, 562, 601, 730, 814, 835, 866, 902, 924, 965, 1004, 1051, 1074, 1131, 1134, 1169, 1210, 1221, 1272, 1299, 1308, 1344, 1372, 1389, 1399, 1403, 1423, 1442, 1476, 1485, 1504, 1511, 1523, 1672, 2986, 3011, 3020, 3030, 3039, 3065, 3075, 3088, 3094, 3512, 3542, 3600
Zero-point energy: 4.954 eV
Entropy at 298.15 K (vibrations below 60 cm^-1 counted as 60): 355.2 J/(mol K)
Rotational constants (GHz): 3.188, 1.867, 1.307

C#Cc1c(S)cccc1C(C)=O, C10H8OS:

20
C#Cc1c(S)cccc1C(C)=O
H 2.0171 1.3179 1.6241
O 0.2346 0.3395 2.9822
H -2.1613 1.0162 2.7750
C 0.8331 -0.3155 -1.6777
C -2.2788 -1.6501 -0.7397
C 2.0746 0.3179 -1.6126
H -0.7907 -1.4963 -2.8543
C 2.5045 0.9064 -0.4349
C -1.8557 0.4787 1.8817
H 2.7026 0.3383 -2.4928
C 1.6962 0.8759 0.6928
H -2.3116 -0.5098 1.8952
S 0.4207 -1.0597 -3.2145
C -0.3559 0.3393 1.9217
H -2.1984 0.9903 0.9857
C 0.4424 0.2753 0.6471
C -1.2492 -1.0299 -0.6165
H -3.1920 -2.1866 -0.8225
C -0.0029 -0.3362 -0.5423
H 3.4708 1.3884 -0.3978

Vibrational wavenumbers, cm⁻¹: 48, 68, 146, 162, 171, 179, 193, 207, 307, 326, 358, 403, 423, 489, 523, 556, 593, 619, 623, 633, 668, 751, 792, 807, 823, 931, 948, 990, 1000, 1043, 1098, 1116, 1176, 1212, 1218, 1299, 1302, 1396, 1459, 1470, 1480, 1487, 1604, 1622, 1740, 2154, 2710, 3058, 3139, 3160, 3186, 3203, 3219, 3455
Zero-point energy: 3.951 eV
Entropy at 298.15 K (vibrations below 60 cm^-1 counted as 60): 446.4 J/(mol K)
Rotational constants (GHz): 1.266, 0.681, 0.455

COc1c([N+](=O)[O-])cnc(C)c1C#N, C8H7N3O3:

21
COc1c([N+](=O)[O-])cnc(C)c1C#N
N -1.7670 -2.6443 -1.5564
C -0.2099 -0.7169 -0.8111
H -2.6792 -0.5819 2.5217
O -1.0831 -0.8819 1.3336
H -1.1120 -0.3594 3.3439
C 1.4060 1.3509 -0.2008
N 1.4118 0.9225 -1.4562
C -1.0790 -1.7846 -1.1977
C -0.2315 -0.2682 0.5196
C 0.6206 -0.1131 -1.7622
C 0.6391 0.7853 0.8107
C -1.6756 -0.1807 2.4352
H 1.3584 -0.0239 -3.7433
H -0.3555 -0.4747 -3.6276
N 0.8907 1.2655 2.1615
C 0.6298 -0.5944 -3.1774
O 1.0110 0.4203 3.0381
H 2.0595 2.1764 0.0484
H 0.8756 -1.6547 -3.2224
O 1.0164 2.4707 2.3177
H -1.7263 0.8872 2.2245

Vibrational wavenumbers, cm⁻¹: 54, 58, 77, 100, 116, 129, 185, 204, 234, 263, 267, 330, 352, 421, 436, 458, 482, 571, 605, 618, 642, 730, 759, 788, 815, 896, 962, 986, 1025, 1065, 1133, 1178, 1209, 1217, 1269, 1296, 1335, 1394, 1414, 1443, 1470, 1479, 1491, 1503, 1516, 1525, 1580, 1617, 1627, 2283, 3051, 3055, 3117, 3153, 3170, 3182, 3195
Zero-point energy: 4.062 eV
Entropy at 298.15 K (vibrations below 60 cm^-1 counted as 60): 478.2 J/(mol K)
Rotational constants (GHz): 1.144, 0.586, 0.406

COc1cccc(S(=O)(=O)NCS)c1, C8H11NO3S2:

25
COc1cccc(S(=O)(=O)NCS)c1
O -2.4196 1.7478 1.0091
S -2.4902 1.1728 -3.5657
S -1.1235 1.7301 0.4167
C -1.2412 -0.9296 1.0096
N -1.3593 1.7917 -1.2059
H 1.5737 0.8945 0.4656
H 3.5139 0.0431 -0.4288
H -1.2791 -3.0372 1.4212
C -0.4128 0.1469 0.7360
C 1.5371 -1.2397 0.8472
H -2.3076 -0.7839 1.0954
H -3.0470 2.3804 -3.4196
O -0.1384 2.7208 0.6982
H 1.1803 -3.3025 1.2689
H -3.2393 0.9296 -1.2854
H 4.7303 -0.7959 0.5583
C -0.6566 -2.1825 1.1996
H -1.9428 -0.1885 -1.7440
C 0.9751 0.0165 0.6512
O 2.8660 -1.4948 0.8058
C 3.7229 -0.3956 0.5479
C 0.7147 -2.3395 1.1171
H 3.6238 0.3685 1.3196
C -2.2906 0.8464 -1.8058
H -0.4899 1.9004 -1.7122

Vibrational wavenumbers, cm⁻¹: 20, 41, 74, 102, 127, 139, 156, 214, 240, 260, 283, 296, 311, 329, 382, 450, 452, 471, 524, 566, 584, 615, 629, 700, 705, 760, 806, 811, 883, 890, 912, 923, 998, 1009, 1054, 1078, 1094, 1101, 1126, 1178, 1182, 1203, 1217, 1238, 1291, 1311, 1333, 1362, 1389, 1441, 1458, 1484, 1507, 1508, 1516, 1523, 1628, 1647, 2706, 3028, 3030, 3099, 3144, 3166, 3195, 3211, 3220, 3226, 3556
Zero-point energy: 5.152 eV
Entropy at 298.15 K (vibrations below 60 cm^-1 counted as 60): 499.3 J/(mol K)
Rotational constants (GHz): 0.783, 0.312, 0.300